Bond lengths and angles (calculated, isolated molecules, atoms numbered as in the SMILES, hydrogens last)

**C[C@@H]1OC[C@@H]2OCS[C@@H](NCc3ccccc3)[C@@H]2S1**

{"bond": "C1-C2", "length_angstrom": 1.509}
{"bond": "C2-O3", "length_angstrom": 1.406}
{"bond": "O3-C4", "length_angstrom": 1.413}
{"bond": "C4-C5", "length_angstrom": 1.520}
{"bond": "C5-O6", "length_angstrom": 1.425}
{"bond": "O6-C7", "length_angstrom": 1.406}
{"bond": "C7-S8", "length_angstrom": 1.826}
{"bond": "S8-C9", "length_angstrom": 1.844}
{"bond": "C9-N10", "length_angstrom": 1.447}
{"bond": "N10-C11", "length_angstrom": 1.463}
{"bond": "C11-C12", "length_angstrom": 1.506}
{"bond": "C12:C13", "length_angstrom": 1.392}
{"bond": "C13:C14", "length_angstrom": 1.393}
{"bond": "C14:C15", "length_angstrom": 1.389}
{"bond": "C15:C16", "length_angstrom": 1.393}
{"bond": "C16:C17", "length_angstrom": 1.388}
{"bond": "C9-C18", "length_angstrom": 1.528}
{"bond": "C18-S19", "length_angstrom": 1.822}
{"bond": "S19-C2", "length_angstrom": 1.819}
{"bond": "C18-C5", "length_angstrom": 1.533}
{"bond": "C17:C12", "length_angstrom": 1.396}

{"angle": "C1-C2-O3", "value_degrees": 108.4}
{"angle": "C1-C2-S19", "value_degrees": 108.5}
{"angle": "O3-C2-S19", "value_degrees": 111.2}
{"angle": "C2-O3-C4", "value_degrees": 111.8}
{"angle": "O3-C4-C5", "value_degrees": 114.8}
{"angle": "C4-C5-O6", "value_degrees": 112.0}
{"angle": "C4-C5-C18", "value_degrees": 113.9}
{"angle": "O6-C5-C18", "value_degrees": 113.8}
{"angle": "C5-O6-C7", "value_degrees": 115.6}
{"angle": "O6-C7-S8", "value_degrees": 112.3}
{"angle": "C7-S8-C9", "value_degrees": 97.1}
{"angle": "S8-C9-N10", "value_degrees": 114.0}
{"angle": "S8-C9-C18", "value_degrees": 110.8}
{"angle": "N10-C9-C18", "value_degrees": 109.5}

**C[C@@H]1OC[C@@H]2OCS[C@H](NCc3ccccc3)[C@H]2S1**

{"bond": "C1-C2", "length_angstrom": 1.521}
{"bond": "C2-O3", "length_angstrom": 1.410}
{"bond": "O3-C4", "length_angstrom": 1.412}
{"bond": "C4-C5", "length_angstrom": 1.519}
{"bond": "C5-O6", "length_angstrom": 1.418}
{"bond": "O6-C7", "length_angstrom": 1.401}
{"bond": "C7-S8", "length_angstrom": 1.809}
{"bond": "S8-C9", "length_angstrom": 1.846}
{"bond": "C9-N10", "length_angstrom": 1.432}
{"bond": "N10-C11", "length_angstrom": 1.460}
{"bond": "C11-C12", "length_angstrom": 1.508}
{"bond": "C12:C13", "length_angstrom": 1.392}
{"bond": "C13:C14", "length_angstrom": 1.393}
{"bond": "C14:C15", "length_angstrom": 1.389}
{"bond": "C15:C16", "length_angstrom": 1.393}
{"bond": "C16:C17", "length_angstrom": 1.389}
{"bond": "C9-C18", "length_angstrom": 1.523}
{"bond": "C18-S19", "length_angstrom": 1.821}
{"bond": "S19-C2", "length_angstrom": 1.824}
{"bond": "C18-C5", "length_angstrom": 1.530}
{"bond": "C17:C12", "length_angstrom": 1.396}

{"angle": "C1-C2-O3", "value_degrees": 113.0}
{"angle": "C1-C2-S19", "value_degrees": 112.4}
{"angle": "O3-C2-S19", "value_degrees": 112.7}
{"angle": "C2-O3-C4", "value_degrees": 114.3}
{"angle": "O3-C4-C5", "value_degrees": 112.7}
{"angle": "C4-C5-O6", "value_degrees": 104.7}
{"angle": "C4-C5-C18", "value_degrees": 112.7}
{"angle": "O6-C5-C18", "value_degrees": 112.1}
{"angle": "C5-O6-C7", "value_degrees": 112.4}
{"angle": "O6-C7-S8", "value_degrees": 113.1}
{"angle": "C7-S8-C9", "value_degrees": 95.5}
{"angle": "S8-C9-N10", "value_degrees": 112.2}
{"angle": "S8-C9-C18", "value_degrees": 108.5}
{"angle": "N10-C9-C18", "value_degrees": 111.5}

**C[C@@H]1OC[C@H]2OCS[C@@H](NCc3ccccc3)[C@@H]2S1**

{"bond": "C1-C2", "length_angstrom": 1.509}
{"bond": "C2-O3", "length_angstrom": 1.406}
{"bond": "O3-C4", "length_angstrom": 1.411}
{"bond": "C4-C5", "length_angstrom": 1.519}
{"bond": "C5-O6", "length_angstrom": 1.418}
{"bond": "O6-C7", "length_angstrom": 1.402}
{"bond": "C7-S8", "length_angstrom": 1.809}
{"bond": "S8-C9", "length_angstrom": 1.846}
{"bond": "C9-N10", "length_angstrom": 1.431}
{"bond": "N10-C11", "length_angstrom": 1.460}
{"bond": "C11-C12", "length_angstrom": 1.508}
{"bond": "C12:C13", "length_angstrom": 1.396}
{"bond": "C13:C14", "length_angstrom": 1.389}
{"bond": "C14:C15", "length_angstrom": 1.393}
{"bond": "C15:C16", "length_angstrom": 1.389}
{"bond": "C16:C17", "length_angstrom": 1.393}
{"bond": "C9-C18", "length_angstrom": 1.523}
{"bond": "C18-S19", "length_angstrom": 1.820}
{"bond": "S19-C2", "length_angstrom": 1.819}
{"bond": "C18-C5", "length_angstrom": 1.530}
{"bond": "C17:C12", "length_angstrom": 1.391}

{"angle": "C1-C2-O3", "value_degrees": 108.0}
{"angle": "C1-C2-S19", "value_degrees": 108.6}
{"angle": "O3-C2-S19", "value_degrees": 112.8}
{"angle": "C2-O3-C4", "value_degrees": 112.3}
{"angle": "O3-C4-C5", "value_degrees": 112.5}
{"angle": "C4-C5-O6", "value_degrees": 105.0}
{"angle": "C4-C5-C18", "value_degrees": 112.5}
{"angle": "O6-C5-C18", "value_degrees": 111.9}
{"angle": "C5-O6-C7", "value_degrees": 112.2}
{"angle": "O6-C7-S8", "value_degrees": 113.1}
{"angle": "C7-S8-C9", "value_degrees": 95.5}
{"angle": "S8-C9-N10", "value_degrees": 112.3}
{"angle": "S8-C9-C18", "value_degrees": 108.5}
{"angle": "N10-C9-C18", "value_degrees": 111.5}

**CCOc1c(NC(C)=O)ccc([C@@H](N)OCO)c1F**

{"bond": "C1-C2", "length_angstrom": 1.506}
{"bond": "C2-O3", "length_angstrom": 1.441}
{"bond": "O3-C4", "length_angstrom": 1.368}
{"bond": "C4:C5", "length_angstrom": 1.404}
{"bond": "C5-N6", "length_angstrom": 1.397}
{"bond": "N6-C7", "length_angstrom": 1.371}
{"bond": "C7-C8", "length_angstrom": 1.509}
{"bond": "C7=O9", "length_angstrom": 1.215}
{"bond": "C5:C10", "length_angstrom": 1.393}
{"bond": "C10:C11", "length_angstrom": 1.390}
{"bond": "C11:C12", "length_angstrom": 1.390}
{"bond": "C12-C13", "length_angstrom": 1.506}
{"bond": "C13-N14", "length_angstrom": 1.461}
{"bond": "C13-O15", "length_angstrom": 1.406}
{"bond": "O15-C16", "length_angstrom": 1.413}
{"bond": "C16-O17", "length_angstrom": 1.391}
{"bond": "C12:C18", "length_angstrom": 1.388}
{"bond": "C18-F19", "length_angstrom": 1.345}
{"bond": "C18:C4", "length_angstrom": 1.385}

{"angle": "C1-C2-O3", "value_degrees": 107.4}
{"angle": "C2-O3-C4", "value_degrees": 113.8}
{"angle": "O3-C4-C5", "value_degrees": 118.7}
{"angle": "O3-C4-C18", "value_degrees": 122.1}
{"angle": "C5-C4-C18", "value_degrees": 119.2}
{"angle": "C4-C5-N6", "value_degrees": 115.3}
{"angle": "C4-C5-C10", "value_degrees": 119.6}
{"angle": "N6-C5-C10", "value_degrees": 125.1}
{"angle": "C5-N6-C7", "value_degrees": 128.0}
{"angle": "N6-C7-C8", "value_degrees": 114.0}
{"angle": "N6-C7-O9", "value_degrees": 123.8}
{"angle": "C8-C7-O9", "value_degrees": 122.2}
{"angle": "C5-C10-C11", "value_degrees": 119.2}
{"angle": "C10-C11-C12", "value_degrees": 122.5}

**C[C@@H](CCN)O[C@@H]1CC[C@@H](S(N)(=O)=O)N1C(F)(F)F**

{"bond": "C1-C2", "length_angstrom": 1.517}
{"bond": "C2-C3", "length_angstrom": 1.518}
{"bond": "C3-C4", "length_angstrom": 1.519}
{"bond": "C4-N5", "length_angstrom": 1.463}
{"bond": "C2-O6", "length_angstrom": 1.432}
{"bond": "O6-C7", "length_angstrom": 1.407}
{"bond": "C7-C8", "length_angstrom": 1.520}
{"bond": "C8-C9", "length_angstrom": 1.526}
{"bond": "C9-C10", "length_angstrom": 1.532}
{"bond": "C10-S11", "length_angstrom": 1.810}
{"bond": "S11-N12", "length_angstrom": 1.633}
{"bond": "S11=O13", "length_angstrom": 1.429}
{"bond": "S11=O14", "length_angstrom": 1.430}
{"bond": "C10-N15", "length_angstrom": 1.455}
{"bond": "N15-C16", "length_angstrom": 1.401}
{"bond": "C16-F17", "length_angstrom": 1.332}
{"bond": "C16-F18", "length_angstrom": 1.336}
{"bond": "C16-F19", "length_angstrom": 1.346}
{"bond": "N15-C7", "length_angstrom": 1.471}

{"angle": "C1-C2-C3", "value_degrees": 113.4}
{"angle": "C1-C2-O6", "value_degrees": 111.1}
{"angle": "C3-C2-O6", "value_degrees": 105.0}
{"angle": "C2-C3-C4", "value_degrees": 114.3}
{"angle": "C3-C4-N5", "value_degrees": 110.5}
{"angle": "C2-O6-C7", "value_degrees": 115.2}
{"angle": "O6-C7-C8", "value_degrees": 110.8}
{"angle": "O6-C7-N15", "value_degrees": 110.0}
{"angle": "C8-C7-N15", "value_degrees": 102.2}
{"angle": "C7-C8-C9", "value_degrees": 102.2}
{"angle": "C8-C9-C10", "value_degrees": 102.7}
{"angle": "C9-C10-S11", "value_degrees": 107.8}
{"angle": "C9-C10-N15", "value_degrees": 104.6}
{"angle": "S11-C10-N15", "value_degrees": 112.3}

**C[C@@H](CCN)O[C@@H]1CC[C@H](S(N)(=O)=O)N1C(F)(F)F**

{"bond": "C1-C2", "length_angstrom": 1.519}
{"bond": "C2-C3", "length_angstrom": 1.523}
{"bond": "C3-C4", "length_angstrom": 1.523}
{"bond": "C4-N5", "length_angstrom": 1.468}
{"bond": "C2-O6", "length_angstrom": 1.421}
{"bond": "O6-C7", "length_angstrom": 1.411}
{"bond": "C7-C8", "length_angstrom": 1.542}
{"bond": "C8-C9", "length_angstrom": 1.540}
{"bond": "C9-C10", "length_angstrom": 1.527}
{"bond": "C10-S11", "length_angstrom": 1.820}
{"bond": "S11-N12", "length_angstrom": 1.626}
{"bond": "S11=O13", "length_angstrom": 1.431}
{"bond": "S11=O14", "length_angstrom": 1.433}
{"bond": "C10-N15", "length_angstrom": 1.439}
{"bond": "N15-C16", "length_angstrom": 1.398}
{"bond": "C16-F17", "length_angstrom": 1.338}
{"bond": "C16-F18", "length_angstrom": 1.344}
{"bond": "C16-F19", "length_angstrom": 1.330}
{"bond": "N15-C7", "length_angstrom": 1.440}

{"angle": "C1-C2-C3", "value_degrees": 113.7}
{"angle": "C1-C2-O6", "value_degrees": 111.5}
{"angle": "C3-C2-O6", "value_degrees": 106.8}
{"angle": "C2-C3-C4", "value_degrees": 117.0}
{"angle": "C3-C4-N5", "value_degrees": 112.8}
{"angle": "C2-O6-C7", "value_degrees": 117.3}
{"angle": "O6-C7-C8", "value_degrees": 113.1}
{"angle": "O6-C7-N15", "value_degrees": 108.4}
{"angle": "C8-C7-N15", "value_degrees": 102.8}
{"angle": "C7-C8-C9", "value_degrees": 106.3}
{"angle": "C8-C9-C10", "value_degrees": 104.6}
{"angle": "C9-C10-S11", "value_degrees": 111.7}
{"angle": "C9-C10-N15", "value_degrees": 101.8}
{"angle": "S11-C10-N15", "value_degrees": 116.6}